Reaction energies (calculated, gas phase, 298.15 K, ±0.4 to 1 kcal/mol)

reaction: ΔH (kcal/mol), ΔG (kcal/mol), log10 K
Cc1cnccc1Cl + ClCl -> Cc1cnc(Cl)cc1Cl + Cl: -30.1, -29.6, 21.7
C#CCC1(Cl)CSSC1Cl + ClCl -> C#CCC1(Cl)CSSC1(Cl)Cl + Cl: -22.6, -21.8, 15.9
Fc1ccc(CCOc2ccccc2)cc1 + ClCl -> Fc1ccc(CC(Cl)Oc2ccccc2)cc1 + Cl: -32.7, -31.6, 23.2
C#CCC=COCCN + [H][H] -> C#CCCCOCCN: -26.6, -18.1, 13.2
CCC(C)(C)C(N)=O + C -> CC + CCC(C)C(N)=O: 3.6, 1.9, -1.4
C=C(F)C=CCC + ClCl -> C=C(F)C=CCCCl + Cl: -28.3, -28.2, 20.7
O=CC1CCC(=O)C(Cl)C1 + O -> O=CC1CCC(O)(O)C(Cl)C1: -10.4, 1.9, -1.4
CC(C)(C)CON=O + C -> CC(C)C + CCON=O: 4.6, 2.8, -2.0
OC=CO + Br -> OCC(O)Br: -17.3, -6.0, 4.4
Nc1ccc(NC(=S)Nc2ccco2)cc1 + O[N+](=O)[O-] -> Nc1ccc(NC(=S)Nc2ccco2)c([N+](=O)[O-])c1 + O: -29.4, -27.3, 20.0
O=CN(CS)CCCO -> C=CCN(C=O)CS + O: 10.7, -1.5, 1.1
COc1ccc(C(=O)C2CC2)cc1 + [H][H] -> COc1ccc(C(O)C2CC2)cc1: -9.1, -0.5, 0.4